**Geometry of C#CC[C@@H]1C[C@H]1/C=C/c1ccc(Cl)cc1, C14H13Cl, computed (gas phase, Å, at the energy minimum)**

28
C#CC[C@@H]1C[C@H]1/C=C/c1ccc(Cl)cc1 C14H13Cl
Cl -2.04 -6.33 0.26
H 1.44 -0.85 -0.07
H 0.58 -5.44 -0.38
C -1.35 -4.74 0.22
H 1.51 1.59 0.06
C 0.44 1.63 0.21
C -1.59 -2.38 0.53
C 0.37 -0.85 0.11
H 0.54 3.39 -2.31
C -0.25 -2.17 0.16
H 0.68 3.43 1.48
H -3.17 -3.80 0.84
H -0.05 4.73 -1.35
C 0.51 -3.30 -0.16
H 1.55 -3.16 -0.43
C -0.02 -4.58 -0.13
H -0.93 2.59 1.69
H -1.27 2.61 -0.77
C -0.26 2.81 -0.42
C 1.85 4.05 -0.83
H -1.32 0.36 0.44
H 3.96 4.45 -0.10
C 2.97 4.26 -0.44
C -0.07 2.77 1.06
C 0.50 3.78 -1.30
C -2.14 -3.65 0.56
C -0.25 0.33 0.27
H -2.21 -1.54 0.80

Rotational constants (GHz): 2.171, 0.150, 0.145